**Vibrations (computed, gas phase, harmonic)**

CC[C@@H]1CO[C@H](/C=C\n2nc(O)nc2SC#N)C1, C11H14N4O2S:

Frequencies (harmonic, cm-1): 7, 30, 32, 47, 78, 88, 97, 109, 137, 170, 195, 212, 231, 247, 292, 358, 370, 381, 394, 395, 421, 424, 499, 510, 558, 565, 621, 650, 681, 702, 737, 751, 760, 785, 835, 880, 900, 944, 958, 964, 995, 1016, 1053, 1058, 1088, 1107, 1111, 1141, 1159, 1172, 1203, 1218, 1231, 1256, 1265, 1303, 1332, 1341, 1350, 1358, 1376, 1384, 1388, 1406, 1416, 1419, 1474, 1491, 1496, 1504, 1509, 1514, 1533, 1626, 1719, 2210, 3005, 3020, 3026, 3036, 3038, 3059, 3067, 3086, 3109, 3118, 3134, 3184, 3236, 3826
Zero-point energy: 157.5 kcal/mol
Entropy at 298.15 K (vibrations below 60 cm^-1 counted as 60): 574.5 J/(mol K)
Rotational constants (GHz): 0.712, 0.173, 0.153

CC(=O)c1cc2c(c(C(=O)[C@@H]3CCCCOC3)c1)CNCN2, C17H22N2O3:

Frequencies (harmonic, cm-1): 18, 37, 46, 53, 79, 89, 121, 129, 163, 170, 174, 183, 208, 224, 272, 299, 303, 314, 325, 358, 368, 373, 400, 428, 446, 475, 499, 505, 524, 542, 555, 592, 612, 647, 697, 705, 726, 749, 770, 818, 828, 838, 850, 874, 902, 907, 914, 918, 937, 954, 981, 986, 1010, 1027, 1043, 1046, 1056, 1092, 1107, 1120, 1132, 1148, 1163, 1172, 1195, 1212, 1224, 1238, 1245, 1253, 1261, 1274, 1304, 1320, 1326, 1336, 1340, 1352, 1355, 1370, 1379, 1384, 1395, 1401, 1405, 1407, 1423, 1441, 1462, 1478, 1478, 1488, 1490, 1491, 1498, 1504, 1505, 1513, 1521, 1535, 1618, 1649, 1733, 1745, 2999, 3002, 3003, 3011, 3031, 3033, 3044, 3053, 3067, 3071, 3077, 3081, 3086, 3104, 3107, 3115, 3118, 3165, 3184, 3217, 3518, 3596
Zero-point energy: 234.8 kcal/mol
Entropy at 298.15 K (vibrations below 60 cm^-1 counted as 60): 609.3 J/(mol K)
Rotational constants (GHz): 0.373, 0.187, 0.137

CNCN(C)[C@@H]1C[C@@H](NC(C)=O)OC[C@]1(Cl)OC, C11H22ClN3O3:

Frequencies (harmonic, cm-1): 35, 41, 47, 55, 59, 76, 100, 120, 126, 152, 163, 168, 201, 219, 224, 253, 263, 274, 291, 318, 348, 361, 364, 370, 407, 411, 462, 483, 517, 530, 566, 590, 620, 634, 695, 726, 812, 828, 848, 919, 965, 971, 987, 1009, 1017, 1031, 1049, 1062, 1067, 1102, 1105, 1119, 1132, 1160, 1162, 1171, 1181, 1188, 1196, 1220, 1229, 1236, 1262, 1269, 1290, 1326, 1330, 1354, 1357, 1365, 1385, 1407, 1417, 1418, 1437, 1457, 1464, 1478, 1479, 1482, 1487, 1494, 1494, 1500, 1504, 1512, 1518, 1519, 1528, 1545, 1550, 1728, 2979, 2986, 3012, 3018, 3036, 3037, 3041, 3059, 3073, 3076, 3092, 3102, 3113, 3122, 3141, 3141, 3144, 3154, 3156, 3195, 3507, 3656
Zero-point energy: 216.2 kcal/mol
Entropy at 298.15 K (vibrations below 60 cm^-1 counted as 60): 617.8 J/(mol K)
Rotational constants (GHz): 0.461, 0.300, 0.207

CNCN(C)[C@@H]1C[C@H](NC(C)=O)OC[C@]1(Cl)OC, C11H22ClN3O3:

Frequencies (harmonic, cm-1): 27, 31, 38, 50, 62, 77, 106, 114, 130, 154, 164, 181, 202, 217, 222, 241, 249, 262, 278, 290, 330, 342, 358, 385, 395, 410, 446, 472, 488, 518, 550, 565, 632, 658, 700, 738, 824, 866, 894, 898, 952, 988, 996, 1005, 1030, 1054, 1060, 1064, 1078, 1087, 1111, 1139, 1147, 1150, 1164, 1176, 1182, 1194, 1216, 1226, 1233, 1240, 1252, 1267, 1277, 1317, 1326, 1339, 1365, 1377, 1393, 1407, 1414, 1426, 1438, 1455, 1463, 1476, 1480, 1481, 1487, 1492, 1499, 1503, 1509, 1510, 1520, 1524, 1525, 1534, 1548, 1740, 2919, 2962, 2968, 2971, 3016, 3033, 3036, 3058, 3059, 3066, 3076, 3085, 3108, 3118, 3128, 3144, 3146, 3148, 3153, 3162, 3523, 3658
Zero-point energy: 215.8 kcal/mol
Entropy at 298.15 K (vibrations below 60 cm^-1 counted as 60): 620.4 J/(mol K)
Rotational constants (GHz): 0.445, 0.265, 0.200

CC(=O)c1nnncc1[C@@H](C)/C=N/O, C8H10N4O2:

Frequencies (harmonic, cm-1): 29, 57, 71, 90, 140, 147, 163, 190, 224, 242, 269, 279, 333, 372, 388, 418, 424, 510, 559, 601, 631, 644, 685, 742, 820, 846, 926, 948, 952, 971, 980, 992, 1043, 1048, 1084, 1119, 1130, 1159, 1216, 1284, 1290, 1319, 1339, 1344, 1401, 1408, 1411, 1442, 1464, 1474, 1498, 1503, 1571, 1590, 1702, 1758, 3054, 3059, 3088, 3110, 3133, 3137, 3148, 3173, 3184, 3841
Zero-point energy: 114.6 kcal/mol
Entropy at 298.15 K (vibrations below 60 cm^-1 counted as 60): 490.2 J/(mol K)
Rotational constants (GHz): 1.091, 0.462, 0.357